**Computed conformers of C=CCC(=O)/C=C/CCC (gas phase, atoms numbered as in the SMILES, hydrogens last, ±0.004 eV)**

| conformer | shape | relative energy (eV) |
| --- | --- | --- |
| 1 | C1-C2-C3-C4 -122°; C2-C3-C4-O5 -94°; C3-C4-C6-C7 1°; C6-C7-C8-C9 120°; C7-C8-C9-C10 -64° | 0.000 |
| 2 | C1-C2-C3-C4 -128°; C2-C3-C4-O5 -6°; C3-C4-C6-C7 1°; C6-C7-C8-C9 -116°; C7-C8-C9-C10 -178° | 0.005 |
| 3 | C1-C2-C3-C4 128°; C2-C3-C4-O5 6°; C3-C4-C6-C7 -1°; C6-C7-C8-C9 -119°; C7-C8-C9-C10 -179° | 0.005 |
| 4 | C1-C2-C3-C4 128°; C2-C3-C4-O5 6°; C3-C4-C6-C7 -2°; C6-C7-C8-C9 -121°; C7-C8-C9-C10 64° | 0.008 |